Reaction enthalpies from bond strengths, computed (gas phase, 298.15 K, bond dissociation enthalpies in kJ/mol, machine-learned potential, ±2 kJ/mol):

C=Cc1nc(C)c[nH]1 + methane, C → Cc1c[nH]c(C)n1 + ethylene, C=C: ΔH 29.2 kJ/mol
  broken: C-C in C=Cc1nc(C)c[nH]1 511.6, C-H in methane, C 438.0
  formed: C-C in Cc1c[nH]c(C)n1 458.3, C-H in ethylene, C=C 462.1